Calculated bond lengths and angles (gas phase, atoms numbered as in the SMILES, hydrogens last):

**O=C(OCC1CC1)C(O)O**

bond: length (Å)
- O1=C2: 1.206
- C2-O3: 1.324
- O3-C4: 1.448
- C4-C5: 1.493
- C5-C6: 1.501
- C6-C7: 1.501
- C2-C8: 1.525
- C8-O9: 1.406
- C8-O10: 1.384
- C7-C5: 1.503

angle: value (degrees)
- O1-C2-O3: 125.9
- O1-C2-C8: 121.9
- O3-C2-C8: 112.2
- C2-O3-C4: 115.4
- O3-C4-C5: 111.9
- C4-C5-C6: 118.5
- C4-C5-C7: 117.6
- C6-C5-C7: 60.0
- C5-C6-C7: 60.1
- C6-C7-C5: 59.9
- C2-C8-O9: 104.5
- C2-C8-O10: 109.9
- O9-C8-O10: 113.0

**O=C(OCC1CC1)[C@@H](O)[N+](=O)[O-]**

bond: length (Å)
- O1=C2: 1.204
- C2-O3: 1.318
- O3-C4: 1.455
- C4-C5: 1.491
- C5-C6: 1.504
- C6-C7: 1.500
- C2-C8: 1.528
- C8-O9: 1.357
- C8-N10: 1.538
- N10=O11: 1.216
- N10-O12: 1.218
- C7-C5: 1.502

angle: value (degrees)
- O1-C2-O3: 127.2
- O1-C2-C8: 120.8
- O3-C2-C8: 112.0
- C2-O3-C4: 115.5
- O3-C4-C5: 111.2
- C4-C5-C6: 117.7
- C4-C5-C7: 118.0
- C6-C5-C7: 59.9
- C5-C6-C7: 60.0
- C6-C7-C5: 60.2
- C2-C8-O9: 111.2
- C2-C8-N10: 104.9
- O9-C8-N10: 111.0
- C8-N10-O11: 116.4

**O=C(OCCO)[C@@H](O)Cl**

bond: length (Å)
- O1=C2: 1.205
- C2-O3: 1.324
- O3-C4: 1.447
- C4-C5: 1.511
- C5-O6: 1.411
- C2-C7: 1.518
- C7-O8: 1.359
- C7-Cl9: 1.825

angle: value (degrees)
- O1-C2-O3: 126.7
- O1-C2-C7: 121.4
- O3-C2-C7: 111.9
- C2-O3-C4: 115.9
- O3-C4-C5: 109.0
- C4-C5-O6: 111.8
- C2-C7-O8: 111.2
- C2-C7-Cl9: 103.9
- O8-C7-Cl9: 112.5

**O=C(OCCO)[C@@H](O)[N+](=O)[O-]**

bond: length (Å)
- O1=C2: 1.204
- C2-O3: 1.321
- O3-C4: 1.443
- C4-C5: 1.511
- C5-O6: 1.410
- C2-C7: 1.528
- C7-O8: 1.357
- C7-N9: 1.537
- N9=O10: 1.217
- N9-O11: 1.217

angle: value (degrees)
- O1-C2-O3: 127.3
- O1-C2-C7: 121.0
- O3-C2-C7: 111.7
- C2-O3-C4: 116.1
- O3-C4-C5: 110.2
- C4-C5-O6: 113.0
- C2-C7-O8: 111.3
- C2-C7-N9: 105.4
- O8-C7-N9: 110.9
- C7-N9-O10: 117.0
- C7-N9-O11: 116.2
- O10-N9-O11: 126.8